## Electron affinities of radicals (calculated, isolated molecules, 298.15 K, machine-learned potential, ±0.019 eV)

radical: anion, electron affinity (eV)
- CC1CCC[N]1: CC1CCC[N-]1, 0.744
- C=C(C)C1[N]C1OC: C=C(C)C1[N-]C1OC, 1.598